# Enthalpies of homolysis, calculated (isolated molecules, 298.15 K, from a machine-learned potential, ±2 kJ/mol)

## CN(C=O)Cc1ccc(N)cc1

bond  radicals formed                enthalpy of homolysis (kJ/mol)
C-N   [CH3] + Nc1ccc(C[N]C=O)cc1     390.2
C-N   C[N]Cc1ccc(N)cc1 + [CH]=O      400.9
C-N   C[N]C=O + [CH2]c1ccc(N)cc1     339.6
C-C   [CH2]N(C)C=O + Nc1cc[c]cc1     407.2
C-N   CN(C=O)Cc1cc[c]cc1 + [NH2]     436.3
C-H   [CH2]N(C=O)Cc1ccc(N)cc1 + [H]  393.4
C-H   CN([C]=O)Cc1ccc(N)cc1 + [H]    394.2
C-H   CN([CH]c1ccc(N)cc1)C=O + [H]   359.3
C-H   CN(C=O)Cc1[c]cc(N)cc1 + [H]    470.3
C-H   CN(C=O)Cc1c[c]c(N)cc1 + [H]    473.2
N-H   CN(C=O)Cc1ccc([NH])cc1 + [H]   379.5

## CN(C=O)Cc1ccc([N+](=O)[O-])cc1

bond  radicals formed                           enthalpy of homolysis (kJ/mol)
C-N   [CH3] + O=C[N]Cc1ccc([N+](=O)[O-])cc1     393.6
C-N   C[N]Cc1ccc([N+](=O)[O-])cc1 + [CH]=O      393.2
C-N   C[N]C=O + [CH2]c1ccc([N+](=O)[O-])cc1     337.7
C-C   [CH2]N(C)C=O + O=[N+]([O-])c1cc[c]cc1     404.9
C-H   [CH2]N(C=O)Cc1ccc([N+](=O)[O-])cc1 + [H]  394.5
C-H   CN([C]=O)Cc1ccc([N+](=O)[O-])cc1 + [H]    396.8
C-H   CN([CH]c1ccc([N+](=O)[O-])cc1)C=O + [H]   357.1
C-H   CN(C=O)Cc1[c]cc([N+](=O)[O-])cc1 + [H]    474.0
C-H   CN(C=O)Cc1c[c]c([N+](=O)[O-])cc1 + [H]    483.1
C-N   CN(C=O)Cc1cc[c]cc1 + O=[N+][O-]           308.0

## CN(C=O)Cc1ccco1

bond  radicals formed            enthalpy of homolysis (kJ/mol)
C-N   [CH3] + O=C[N]Cc1ccco1     392.6
C-N   C[N]Cc1ccco1 + [CH]=O      397.1
C-N   C[N]C=O + [CH2]c1ccco1     323.9
C-C   [CH2]N(C)C=O + [c]1ccco1   436.4
C-H   [CH2]N(C=O)Cc1ccco1 + [H]  393.8
C-H   CN([C]=O)Cc1ccco1 + [H]    395.2
C-H   CN([CH]c1ccco1)C=O + [H]   344.3
C-H   CN(C=O)Cc1[c]cco1 + [H]    503.0
C-H   CN(C=O)Cc1c[c]co1 + [H]    501.6
C-H   CN(C=O)Cc1cc[c]o1 + [H]    501.0

## CN(C=O)Cc1cccs1

bond  radicals formed            enthalpy of homolysis (kJ/mol)
C-N   [CH3] + O=C[N]Cc1cccs1     392.1
C-N   C[N]Cc1cccs1 + [CH]=O      395.6
C-N   C[N]C=O + [CH2]c1cccs1     328.2
C-C   [CH2]N(C)C=O + [c]1cccs1   421.1
C-H   [CH2]N(C=O)Cc1cccs1 + [H]  393.7
C-H   CN([C]=O)Cc1cccs1 + [H]    394.4
C-H   CN([CH]c1cccs1)C=O + [H]   347.0
C-H   CN(C=O)Cc1[c]ccs1 + [H]    481.6
C-H   CN(C=O)Cc1c[c]cs1 + [H]    482.6
C-H   CN(C=O)Cc1cc[c]s1 + [H]    490.7

## CN(C=O)Cc1ccncc1

bond  radicals formed             enthalpy of homolysis (kJ/mol)
C-N   [CH3] + O=C[N]Cc1ccncc1     393.4
C-N   C[N]Cc1ccncc1 + [CH]=O      393.5
C-N   C[N]C=O + [CH2]c1ccncc1     343.4
C-C   [CH2]N(C)C=O + [c]1ccncc1   399.7
C-H   [CH2]N(C=O)Cc1ccncc1 + [H]  394.7
C-H   CN([C]=O)Cc1ccncc1 + [H]    396.0
C-H   CN([CH]c1ccncc1)C=O + [H]   361.1
C-H   CN(C=O)Cc1[c]cncc1 + [H]    473.0
C-H   CN(C=O)Cc1c[c]ncc1 + [H]    448.1

## COC(=O)CN(C=O)CC(C)(C)C

bond  radicals formed                    enthalpy of homolysis (kJ/mol)
C-O   [CH3] + CC(C)(C)CN(C=O)CC([O])=O   371.9
C-O   C[O] + CC(C)(C)CN(C=O)C[C]=O       420.4
C-C   CO[C]=O + [CH2]N(C=O)CC(C)(C)C     357.4
C-N   [CH2]C(=O)OC + CC(C)(C)C[N]C=O     367.0
C-N   COC(=O)C[N]CC(C)(C)C + [CH]=O      396.2
C-N   COC(=O)C[N]C=O + [CH2]C(C)(C)C     399.0
C-C   [CH2]N(C=O)CC(=O)OC + C[C](C)C     341.2
C-C   COC(=O)CN(C=O)C[C](C)C + [CH3]     362.3
C-H   [CH2]OC(=O)CN(C=O)CC(C)(C)C + [H]  417.6
C-H   COC(=O)[CH]N(C=O)CC(C)(C)C + [H]   363.8
C-H   COC(=O)CN([C]=O)CC(C)(C)C + [H]    397.1
C-H   COC(=O)CN([CH]C(C)(C)C)C=O + [H]   408.8
C-H   [CH2]C(C)(C)CN(C=O)CC(=O)OC + [H]  425.7